# Conformers (calculated, isolated molecules, atoms numbered as in the SMILES, hydrogens last, machine-learned potential, ±0.1 kcal/mol)

## C[C@H]1CC[C@@H]2OCC[C@H]2C1

conformer	shape	relative energy (kcal/mol)
1	C1 on C2 equatorial; O6 on C5 equatorial; C8 on C9 equatorial	0.00
2	differs in other angles	7.01

## C[C@H]1CC[C@H]2OCO[C@@H]2[C@H]1OCc1ccoc1

conformer	shape	relative energy (kcal/mol)
1	C9-C10-O11-C12 -74°; C10-O11-C12-C13 -63°; O11-C12-C13-C14 -63°; C1 on C2 axial; O6 on C5 equatorial; O8 on C9 equatorial; O11 on C10 equatorial	0.00
2	C9-C10-O11-C12 -79°; C10-O11-C12-C13 -66°; O11-C12-C13-C14 -59°; C1 on C2 axial; O6 on C5 equatorial; O8 on C9 equatorial; O11 on C10 equatorial	0.04
3	C9-C10-O11-C12 -75°; C10-O11-C12-C13 -169°; O11-C12-C13-C14 -176°; C1 on C2 axial; O6 on C5 equatorial; O8 on C9 equatorial; O11 on C10 equatorial	1.34
4	C9-C10-O11-C12 -83°; C10-O11-C12-C13 -68°; O11-C12-C13-C14 128°; C1 on C2 axial; O6 on C5 equatorial; O8 on C9 equatorial; O11 on C10 equatorial	1.47
5	C9-C10-O11-C12 -136°; C10-O11-C12-C13 -68°; O11-C12-C13-C14 -62°; C1 on C2 axial; O6 on C5 equatorial; O8 on C9 equatorial; O11 on C10 equatorial	1.70

## C[C@H]1CC[C@H]2OCO[C@@H]2[C@@H]1OCc1ccoc1

conformer	shape	relative energy (kcal/mol)
1	C9-C10-O11-C12 90°; C10-O11-C12-C13 77°; O11-C12-C13-C14 -162°; C1 on C2 axial; O6 on C5 equatorial; O8 on C9 equatorial; O11 on C10 axial	0.00
2	C9-C10-O11-C12 85°; C10-O11-C12-C13 175°; O11-C12-C13-C14 175°; C1 on C2 axial; O6 on C5 equatorial; O8 on C9 equatorial; O11 on C10 axial	0.10
3	C9-C10-O11-C12 154°; C10-O11-C12-C13 -66°; O11-C12-C13-C14 -40°; C1 on C2 axial; O6 on C5 equatorial; O8 on C9 equatorial; O11 on C10 axial	0.15
4	C9-C10-O11-C12 78°; C10-O11-C12-C13 -114°; O11-C12-C13-C14 -50°; C1 on C2 axial; O6 on C5 equatorial; O8 on C9 equatorial; O11 on C10 axial	0.25

## C[C@H]1CC[C@@H]2OCO[C@H]2[C@@H]1OCc1ccoc1

conformer	shape	relative energy (kcal/mol)
1	C9-C10-O11-C12 78°; C10-O11-C12-C13 64°; O11-C12-C13-C14 60°; C1 on C2 equatorial; O6 on C5 equatorial; O8 on C9 equatorial; O11 on C10 equatorial	0.00
2	C9-C10-O11-C12 73°; C10-O11-C12-C13 60°; O11-C12-C13-C14 -96°; C1 on C2 equatorial; O6 on C5 equatorial; O8 on C9 equatorial; O11 on C10 equatorial	0.97
3	C9-C10-O11-C12 82°; C10-O11-C12-C13 179°; O11-C12-C13-C14 -59°; C1 on C2 equatorial; O6 on C5 equatorial; O8 on C9 equatorial; O11 on C10 equatorial	1.26
4	C9-C10-O11-C12 77°; C10-O11-C12-C13 169°; O11-C12-C13-C14 178°; C1 on C2 equatorial; O6 on C5 equatorial; O8 on C9 equatorial; O11 on C10 equatorial	1.46
5	C9-C10-O11-C12 81°; C10-O11-C12-C13 117°; O11-C12-C13-C14 -60°; C1 on C2 equatorial; O6 on C5 equatorial; O8 on C9 equatorial; O11 on C10 equatorial	2.70

## C[C@H]1CC[C@H]2S[C@H](CO)CC[C@H](Cl)[C@]12N

conformer	shape	relative energy (kcal/mol)
1	S6-C7-C8-O9 57°; C7-C8-O9-H28 -57°; C12-C14-N15-H34 -50°	0.00
2	S6-C7-C8-O9 -61°; C7-C8-O9-H28 62°; C12-C14-N15-H34 -151°	0.95
3	S6-C7-C8-O9 173°; C7-C8-O9-H28 -177°; C12-C14-N15-H34 73°	1.90
4	S6-C7-C8-O9 -68°; C7-C8-O9-H28 167°; C12-C14-N15-H34 -49°	2.48
5	S6-C7-C8-O9 172°; C7-C8-O9-H28 75°; C12-C14-N15-H34 -153°	2.53

## C[C@H]1CC[C@H]2S[C@@H](CO)CC[C@@H](Cl)[C@]12N

conformer	shape	relative energy (kcal/mol)
1	S6-C7-C8-O9 -171°; C7-C8-O9-H28 72°; C12-C14-N15-H34 69°	0.00
2	S6-C7-C8-O9 -65°; C7-C8-O9-H28 51°; C12-C14-N15-H34 68°	0.36
3	S6-C7-C8-O9 -58°; C7-C8-O9-H28 167°; C12-C14-N15-H34 71°	1.40
4	S6-C7-C8-O9 -65°; C7-C8-O9-H28 55°; C12-C14-N15-H34 73°	1.54
5	S6-C7-C8-O9 71°; C7-C8-O9-H28 74°; C12-C14-N15-H34 69°	2.45